# Bond lengths and angles (calculated, isolated molecules, atoms numbered as in the SMILES, hydrogens last)

## CCCCO[C@@H]1CC[C@H](OCc2ccccc2)C[C@@H]1NN

bond: length (Å)
- C1-C2: 1.523
- C2-C3: 1.526
- C3-C4: 1.515
- C4-O5: 1.414
- O5-C6: 1.422
- C6-C7: 1.523
- C7-C8: 1.525
- C8-C9: 1.522
- C9-O10: 1.418
- O10-C11: 1.410
- C11-C12: 1.504
- C12:C13: 1.393
- C13:C14: 1.391
- C14:C15: 1.390
- C15:C16: 1.391
- C16:C17: 1.390
- C9-C18: 1.516
- C18-C19: 1.524
- C19-N20: 1.456
- N20-N21: 1.432
- C19-C6: 1.529
- C17:C12: 1.393
- C1-H22: 1.091
- C1-H23: 1.089
- C1-H24: 1.091
- C2-H25: 1.091
- C2-H26: 1.091
- C3-H27: 1.093
- C3-H28: 1.091
- C4-H29: 1.095
- C4-H30: 1.096
- C6-H31: 1.096
- C7-H32: 1.094
- C7-H33: 1.091
- C8-H34: 1.091
- C8-H35: 1.093
- C9-H36: 1.101
- C11-H37: 1.095
- C11-H38: 1.099
- C13-H39: 1.083
- C14-H40: 1.081
- C15-H41: 1.081
- C16-H42: 1.081
- C17-H43: 1.080
- C18-H44: 1.089
- C18-H45: 1.093
- C19-H46: 1.093
- N20-H47: 1.015
- N21-H48: 1.015
- N21-H49: 1.010

angle: value (degrees)
- C1-C2-C3: 113.5
- C2-C3-C4: 113.8
- C3-C4-O5: 108.5
- C4-O5-C6: 114.1
- O5-C6-C7: 112.8
- O5-C6-C19: 106.4
- C7-C6-C19: 110.6
- C6-C7-C8: 111.6
- C7-C8-C9: 109.8
- C8-C9-O10: 113.0
- C8-C9-C18: 110.8
- O10-C9-C18: 106.4
- C9-O10-C11: 113.9
- O10-C11-C12: 109.6

## CCCCO[C@@H]1CC[C@H](OCc2ccccc2)C[C@H]1NN

bond: length (Å)
- C1-C2: 1.522
- C2-C3: 1.522
- C3-C4: 1.518
- C4-O5: 1.421
- O5-C6: 1.421
- C6-C7: 1.520
- C7-C8: 1.523
- C8-C9: 1.526
- C9-O10: 1.424
- O10-C11: 1.416
- C11-C12: 1.508
- C12:C13: 1.395
- C13:C14: 1.389
- C14:C15: 1.392
- C15:C16: 1.389
- C16:C17: 1.392
- C9-C18: 1.518
- C18-C19: 1.524
- C19-N20: 1.462
- N20-N21: 1.427
- C19-C6: 1.532
- C17:C12: 1.392
- C1-H22: 1.090
- C1-H23: 1.089
- C1-H24: 1.090
- C2-H25: 1.091
- C2-H26: 1.094
- C3-H27: 1.093
- C3-H28: 1.095
- C4-H29: 1.094
- C4-H30: 1.091
- C6-H31: 1.098
- C7-H32: 1.091
- C7-H33: 1.091
- C8-H34: 1.095
- C8-H35: 1.090
- C9-H36: 1.097
- C11-H37: 1.091
- C11-H38: 1.095
- C13-H39: 1.082
- C14-H40: 1.081
- C15-H41: 1.081
- C16-H42: 1.081
- C17-H43: 1.083
- C18-H44: 1.094
- C18-H45: 1.090
- C19-H46: 1.093
- N20-H47: 1.011
- N21-H48: 1.010
- N21-H49: 1.016

angle: value (degrees)
- C1-C2-C3: 112.0
- C2-C3-C4: 114.6
- C3-C4-O5: 112.6
- C4-O5-C6: 116.8
- O5-C6-C7: 107.9
- O5-C6-C19: 110.3
- C7-C6-C19: 110.0
- C6-C7-C8: 111.7
- C7-C8-C9: 111.7
- C8-C9-O10: 113.1
- C8-C9-C18: 110.4
- O10-C9-C18: 106.5
- C9-O10-C11: 114.7
- O10-C11-C12: 113.8

## C#CC[C@@](O)(Cc1ccc(F)cc1)OC

bond: length (Å)
- C1#C2: 1.205
- C2-C3: 1.460
- C3-C4: 1.532
- C4-O5: 1.403
- C4-C6: 1.532
- C6-C7: 1.504
- C7:C8: 1.397
- C8:C9: 1.389
- C9:C10: 1.383
- C10-F11: 1.344
- C10:C12: 1.381
- C12:C13: 1.392
- C4-O14: 1.409
- O14-C15: 1.418
- C13:C7: 1.394
- C1-H16: 1.062
- C3-H17: 1.089
- C3-H18: 1.090
- O5-H19: 0.965
- C6-H20: 1.090
- C6-H21: 1.090
- C8-H22: 1.080
- C9-H23: 1.080
- C12-H24: 1.080
- C13-H25: 1.082
- C15-H26: 1.092
- C15-H27: 1.089
- C15-H28: 1.086

angle: value (degrees)
- C1-C2-C3: 176.5
- C2-C3-C4: 111.2
- C3-C4-O5: 111.0
- C3-C4-C6: 112.1
- C3-C4-O14: 104.5
- O5-C4-C6: 106.7
- O5-C4-O14: 111.3
- C6-C4-O14: 111.2
- C4-C6-C7: 114.8
- C6-C7-C8: 121.1
- C6-C7-C13: 120.4
- C8-C7-C13: 118.5
- C7-C8-C9: 121.0
- C8-C9-C10: 118.6